## Reaction enthalpies from bond strengths (calculated, gas phase, 298.15 K, bond dissociation enthalpies in kJ/mol, ±1.9 kJ/mol)

CC#CCC(N)O + F → CF + C#CCC(N)O: ΔH 77 kJ/mol
  broken: C-C in CC#CCC(N)O 525, F-H in F 570
  formed: C-F in CF 461, C-H in C#CCC(N)O 557